Calculated tautomers (isolated molecules, 298.15 K, ±1.8 kJ/mol)

tautomer A	tautomer B	ΔH (A to B) (kJ/mol)	ΔG (A to B) (kJ/mol)	B at equilibrium (%)
COC(=O)CC=NCC1CC1	COC(=O)C=CNCC1CC1	-26	-23	>99
COC(=O)CC=NCC1CC1	COC(O)=CC=NCC1CC1	34	38	<1
OCCc1cnn[nH]1	OCCc1cn[nH]n1	-13	-11	99
OCCc1cnn[nH]1	OCCc1c[nH]nn1	-1	0	45